## Conformers, computed (isolated molecules, atoms numbered as in the SMILES, hydrogens last, ±0.1 kcal/mol)

### O/C(=C/Oc1ccccc1)CBr

| conformer | shape | energy above the lowest (kcal/mol) |
| --- | --- | --- |
| 1 | H13-O1-C2-C3 146°; C2-C3-O4-C5 137°; C3-O4-C5-C6 157°; O1-C2-C11-Br12 58° | 0.00 |
| 2 | H13-O1-C2-C3 -143°; C2-C3-O4-C5 137°; C3-O4-C5-C6 -20°; O1-C2-C11-Br12 -61° | 0.33 |
| 3 | H13-O1-C2-C3 5°; C2-C3-O4-C5 123°; C3-O4-C5-C6 -24°; O1-C2-C11-Br12 77° | 1.69 |
| 4 | H13-O1-C2-C3 -9°; C2-C3-O4-C5 132°; C3-O4-C5-C6 162°; O1-C2-C11-Br12 -76° | 1.85 |
| 5 | H13-O1-C2-C3 -9°; C2-C3-O4-C5 135°; C3-O4-C5-C6 162°; O1-C2-C11-Br12 -77° | 1.86 |

### O/C(=C\Oc1ccccc1)CBr

| conformer | shape | energy above the lowest (kcal/mol) |
| --- | --- | --- |
| 1 | H13-O1-C2-C3 2°; C2-C3-O4-C5 -136°; C3-O4-C5-C6 23°; O1-C2-C11-Br12 72° | 0.00 |
| 2 | H13-O1-C2-C3 -2°; C2-C3-O4-C5 -141°; C3-O4-C5-C6 -159°; O1-C2-C11-Br12 -72° | 0.11 |
| 3 | H13-O1-C2-C3 -1°; C2-C3-O4-C5 -139°; C3-O4-C5-C6 -161°; O1-C2-C11-Br12 174° | 1.18 |
| 4 | H13-O1-C2-C3 -153°; C2-C3-O4-C5 151°; C3-O4-C5-C6 -25°; O1-C2-C11-Br12 -59° | 2.76 |
| 5 | H13-O1-C2-C3 151°; C2-C3-O4-C5 153°; C3-O4-C5-C6 -26°; O1-C2-C11-Br12 61° | 2.94 |

### CN(C)COC(=O)[C@@H](N)S(C)(=O)=O

| conformer | shape | energy above the lowest (kcal/mol) |
| --- | --- | --- |
| 1 | C1-N2-C4-O5 64°; N2-C4-O5-C6 162°; C4-O5-C6-O7 5°; O5-C6-C8-N9 -22°; C6-C8-N9-H23 170° | 0.00 |
| 2 | C1-N2-C4-O5 66°; N2-C4-O5-C6 -158°; C4-O5-C6-O7 -10°; O5-C6-C8-N9 153°; C6-C8-N9-H23 7° | 1.50 |
| 3 | C1-N2-C4-O5 -60°; N2-C4-O5-C6 -95°; C4-O5-C6-O7 -6°; O5-C6-C8-N9 146°; C6-C8-N9-H23 51° | 2.36 |
| 4 | C1-N2-C4-O5 -73°; N2-C4-O5-C6 161°; C4-O5-C6-O7 7°; O5-C6-C8-N9 -25°; C6-C8-N9-H23 48° | 3.32 |

### C=CO[C@@H](/C=C\COC)C(C)=O

| conformer | shape | energy above the lowest (kcal/mol) |
| --- | --- | --- |
| 1 | C1-C2-O3-C4 2°; C2-O3-C4-C5 170°; O3-C4-C5-C6 -158°; C5-C6-C7-O8 135°; C6-C7-O8-C9 -73° | 0.00 |
| 2 | C1-C2-O3-C4 3°; C2-O3-C4-C5 169°; O3-C4-C5-C6 14°; C5-C6-C7-O8 169°; C6-C7-O8-C9 180° | 1.29 |
| 3 | C1-C2-O3-C4 -1°; C2-O3-C4-C5 171°; O3-C4-C5-C6 -125°; C5-C6-C7-O8 -75°; C6-C7-O8-C9 -179° | 2.38 |

### CC(C)(C)C(=O)/C=C/[C@@H](O)F

| conformer | shape | energy above the lowest (kcal/mol) |
| --- | --- | --- |
| 1 | C1-C2-C5-O6 1°; C2-C5-C7-C8 172°; C7-C8-C9-O10 9°; C8-C9-O10-H24 -172° | 0.00 |
| 2 | C1-C2-C5-O6 -2°; C2-C5-C7-C8 -173°; C7-C8-C9-O10 -123°; C8-C9-O10-H24 -171° | 0.12 |
| 3 | C1-C2-C5-O6 0°; C2-C5-C7-C8 -179°; C7-C8-C9-O10 117°; C8-C9-O10-H24 48° | 0.35 |